**Proton affinities (computed, gas phase, 298.15 K, machine-learned potential, ±2 kJ/mol)**

**CC(=O)OC(=O)Cc1ccco1**

| ion formed | atom | proton affinity (kJ/mol) |
| --- | --- | --- |
| CC(=O)OC(=[OH+])Cc1ccco1 | O | 835.8 |
| CC(=[OH+])OC(=O)Cc1ccco1 | O | 833.4 |

**CC(C)CC(=O)OC(=O)CC(C)C**

| ion formed | atom | proton affinity (kJ/mol) |
| --- | --- | --- |
| CC(C)CC(=O)OC(=[OH+])CC(C)C | O | 859.9 |